# Geometry and vibrations (computed, isolated molecules, Å, at the energy minimum)

## C=CCCC(=O)O[C@H](Cl)C=C, C8H11ClO2

Harmonic vibrations (cm^-1): 23, 43, 63, 82, 98, 109, 146, 235, 250, 311, 354, 361, 400, 441, 526, 577, 650, 658, 700, 794, 853, 874, 939, 944, 956, 959, 1009, 1018, 1032, 1043, 1075, 1139, 1192, 1200, 1219, 1272, 1277, 1316, 1318, 1350, 1366, 1404, 1460, 1466, 1468, 1487, 1694, 1697, 1815, 3048, 3054, 3097, 3110, 3142, 3144, 3153, 3163, 3190, 3236, 3249
Zero-point energy: 462.0 kJ/mol
Entropy at 298.15 K (vibrations below 60 cm^-1 counted as 60): 469.9 J/(mol K)
Rotational constants (GHz): 1.825, 0.426, 0.377

22
C=CCCC(=O)O[C@H](Cl)C=C
C -1.999 0.547 3.342
C -1.412 0.990 2.231
C -2.127 1.189 0.930
C -1.619 0.253 -0.162
C -0.202 0.548 -0.566
O 0.403 1.559 -0.343
O 0.323 -0.503 -1.257
C 1.611 -0.304 -1.794
Cl 1.450 0.508 -3.388
C 2.259 -1.628 -1.966
C 3.455 -1.898 -1.450
H -3.056 0.316 3.362
H -1.443 0.411 4.258
H -0.353 1.221 2.240
H -1.999 2.218 0.593
H -3.193 1.015 1.071
H -1.682 -0.791 0.143
H -2.221 0.352 -1.068
H 2.182 0.376 -1.170
H 1.704 -2.358 -2.539
H 4.002 -1.156 -0.884
H 3.917 -2.864 -1.585

## OCc1cnc2nn[nH]c2n1, C5H5N5O

Harmonic vibrations (cm^-1): 43, 133, 193, 243, 331, 355, 388, 465, 482, 516, 579, 636, 644, 702, 766, 819, 847, 922, 988, 1015, 1023, 1035, 1111, 1188, 1256, 1270, 1278, 1326, 1346, 1363, 1407, 1418, 1472, 1511, 1555, 1603, 1644, 3015, 3043, 3176, 3667, 3744
Zero-point energy: 302.2 kJ/mol
Entropy at 298.15 K (vibrations below 60 cm^-1 counted as 60): 378.8 J/(mol K)
Rotational constants (GHz): 2.863, 0.815, 0.637

16
OCc1cnc2nn[nH]c2n1
O -1.859 -2.364 0.219
C -0.900 -2.060 -0.755
C -0.185 -0.764 -0.476
C 0.830 -0.300 -1.357
N 1.507 0.821 -1.183
C 1.138 1.489 -0.083
N 1.627 2.678 0.399
N 0.985 2.954 1.484
N 0.077 1.972 1.737
C 0.140 1.030 0.775
N -0.549 -0.102 0.612
H -1.840 -1.644 0.860
H -1.376 -1.991 -1.738
H -0.159 -2.863 -0.811
H 1.075 -0.892 -2.231
H -0.513 2.037 2.547

## CS[C@H]1CC[C@@H](C#Cc2ncnn2C)[C@@H]1C(=O)Oc1ccccc1, C18H19N3O2S

Harmonic vibrations (cm^-1): 7, 18, 28, 30, 43, 58, 68, 77, 82, 85, 103, 125, 131, 169, 180, 203, 212, 223, 247, 286, 306, 348, 350, 368, 395, 415, 420, 468, 507, 522, 546, 557, 577, 620, 651, 674, 702, 723, 730, 738, 738, 748, 774, 798, 832, 846, 868, 904, 918, 928, 950, 975, 980, 985, 986, 992, 1006, 1018, 1020, 1039, 1044, 1063, 1080, 1087, 1096, 1118, 1157, 1159, 1172, 1175, 1186, 1193, 1218, 1235, 1240, 1246, 1284, 1304, 1308, 1315, 1323, 1326, 1328, 1338, 1348, 1360, 1384, 1410, 1430, 1456, 1475, 1488, 1491, 1494, 1495, 1496, 1513, 1517, 1528, 1554, 1642, 1647, 1800, 2307, 3031, 3040, 3057, 3064, 3066, 3072, 3093, 3111, 3127, 3130, 3145, 3151, 3170, 3185, 3193, 3201, 3210, 3228, 3270
Zero-point energy: 901.2 kJ/mol
Entropy at 298.15 K (vibrations below 60 cm^-1 counted as 60): 678.5 J/(mol K)
Rotational constants (GHz): 0.299, 0.164, 0.115

43
CS[C@H]1CC[C@@H](C#Cc2ncnn2C)[C@@H]1C(=O)Oc1ccccc1
C 0.744 -3.664 2.455
S -1.037 -3.642 2.726
C -1.592 -2.921 1.172
C -3.141 -2.870 1.142
C -3.516 -1.482 0.588
C -2.226 -0.994 -0.075
C -2.112 0.427 -0.364
C -1.875 1.593 -0.575
C -1.500 2.929 -0.868
N -1.923 4.037 -0.270
C -1.224 4.998 -0.917
N -0.403 4.564 -1.862
N -0.588 3.231 -1.820
C 0.108 2.353 -2.733
C -1.154 -1.476 0.927
C 0.206 -1.301 0.314
O 0.622 -1.926 -0.624
O 0.861 -0.279 0.917
C 2.019 0.230 0.331
C 3.106 -0.571 0.016
C 4.242 0.032 -0.515
C 4.285 1.407 -0.719
C 3.187 2.193 -0.385
C 2.045 1.603 0.144
H 1.178 -4.226 3.278
H 1.161 -2.659 2.460
H 0.982 -4.163 1.517
H -1.214 -3.533 0.352
H -3.525 -3.672 0.515
H -3.553 -3.015 2.140
H -4.350 -1.511 -0.109
H -3.777 -0.800 1.396
H -2.066 -1.548 -1.006
H -1.314 6.045 -0.688
H 1.160 2.618 -2.743
H -0.308 2.452 -3.733
H -0.008 1.331 -2.384
H -1.227 -0.888 1.842
H 3.062 -1.637 0.171
H 5.096 -0.580 -0.769
H 5.173 1.864 -1.132
H 3.215 3.263 -0.533
H 1.179 2.190 0.419

## NCO/C=C/Cl, C3H6ClNO

Harmonic vibrations (cm^-1): 84, 157, 185, 301, 304, 381, 391, 609, 759, 814, 894, 945, 963, 964, 1197, 1204, 1260, 1288, 1340, 1398, 1424, 1531, 1669, 1682, 3040, 3094, 3213, 3252, 3535, 3625
Zero-point energy: 248.2 kJ/mol
Entropy at 298.15 K (vibrations below 60 cm^-1 counted as 60): 345.2 J/(mol K)
Rotational constants (GHz): 15.060, 1.006, 0.953

12
NCO/C=C/Cl
N -2.006 -1.111 -0.227
C -0.911 -0.295 0.147
O 0.209 -0.497 -0.732
C 1.315 0.225 -0.458
C 1.466 1.111 0.530
Cl 2.970 1.940 0.720
H -1.763 -2.090 -0.193
H -2.325 -0.893 -1.159
H -1.199 0.756 0.099
H -0.594 -0.539 1.163
H 2.120 0.014 -1.146
H 0.716 1.379 1.254

## C=C/C=C/N[C@H](C=C)C(F)F, C8H11F2N

Harmonic vibrations (cm^-1): 50, 75, 93, 98, 129, 171, 199, 230, 272, 322, 367, 427, 431, 484, 539, 564, 612, 660, 667, 740, 844, 896, 930, 947, 962, 966, 1019, 1023, 1032, 1094, 1116, 1147, 1160, 1206, 1242, 1286, 1309, 1320, 1324, 1352, 1363, 1400, 1427, 1444, 1463, 1536, 1656, 1695, 1712, 2980, 3104, 3143, 3151, 3158, 3173, 3179, 3183, 3244, 3254, 3600
Zero-point energy: 467.6 kJ/mol
Entropy at 298.15 K (vibrations below 60 cm^-1 counted as 60): 449.4 J/(mol K)
Rotational constants (GHz): 1.956, 0.524, 0.471

22
C=C/C=C/N[C@H](C=C)C(F)F
C 0.543 1.102 -3.687
C 0.317 1.609 -2.468
C 0.249 0.819 -1.254
C 0.007 1.382 -0.058
N -0.123 0.730 1.163
C 0.359 -0.628 1.288
C -0.591 -1.659 0.734
C -1.828 -1.394 0.326
C 0.569 -0.917 2.763
F 1.430 -0.009 3.300
F 1.133 -2.138 2.911
H 0.689 0.040 -3.831
H 0.586 1.735 -4.559
H 0.175 2.679 -2.359
H 0.377 -0.251 -1.346
H -0.144 2.453 0.010
H 0.157 1.314 1.934
H 1.338 -0.745 0.804
H -0.203 -2.669 0.699
H -2.466 -2.180 -0.050
H -2.217 -0.386 0.345
H -0.357 -0.886 3.337